Enthalpies of isomers of C16H16FN, computed (gas phase, 298.15 K, from a machine-learned potential, ±0.3 kcal/mol):

isomer	ΔH relative to the lowest isomer listed (kcal/mol)
Fc1ccc([C@H]2CC[C@@H](c3ccncc3)C2)cc1	0.0
Fc1ccc([C@H]2CC[C@H](c3ccncc3)C2)cc1	0.0